Torsional energies of CC(C)c1c[nH]c2ccccc12 (computed, gas phase, the rest relaxed at each angle, atoms numbered as in the SMILES, hydrogens last, machine-learned potential, ±0.1 kcal/mol)

C1-C2-C4-C5 angle (degrees)  torsional energy (kcal/mol)
0                            0.3
60                           1.2
120                          0.2
180                          3.4
240                          0.2
300                          1.2